**Enthalpies of isomers, computed (isolated molecules, 298.15 K)**

**C10H11NO (±0.9 kJ/mol)**

| isomer | enthalpy above the lowest of these (kJ/mol) |
| --- | --- |
| C=CCO/C=C/c1ccncc1 | 1 |
| C=CCO/C=C\c1ccncc1 | 0 |

**C7H14O3S (±2 kJ/mol)**

| isomer | enthalpy above the lowest of these (kJ/mol) |
| --- | --- |
| CC(=O)C[C@@H](C)CS(C)(=O)=O | 0 |
| CS(=O)(=O)[C@@H]1CC[C@H]1CCO | 95 |

**C15H25BrO2S (±3 kJ/mol)**

| isomer | enthalpy above the lowest of these (kJ/mol) |
| --- | --- |
| C[C@@H]1CS[C@@H]2OC[C@]3(Br)COC[C@]3(C(C)(C)C)[C@@H]2C1 | 57 |
| CC[C@@](C)(Br)C[C@](C)(CC(C)=O)[C@]1(C=O)CCSC1 | 0 |

**C10H14ClF3N4S (±1.2 kJ/mol)**

| isomer | enthalpy above the lowest of these (kJ/mol) |
| --- | --- |
| C=C[C@@](N)(Cl)[C@@](CF)(Sc1n[nH]nc1CC)C(F)F | 0 |
| C=C[C@@](N)(Cl)[C@](CF)(Sc1n[nH]nc1CC)C(F)F | 1 |

**C10H14O3 (±2 kJ/mol)**

| isomer | enthalpy above the lowest of these (kJ/mol) |
| --- | --- |
| OC[C@@H](O)[C@H](O)Cc1ccccc1 | 0 |
| O=C[C@@H](/C=C/CC(=O)O)C1CCC1 | 91 |

**C11H12N2OS (±3 kJ/mol)**

| isomer | enthalpy above the lowest of these (kJ/mol) |
| --- | --- |
| Cc1ccc(-c2cc([S@@](C)=O)n[nH]2)cc1 | 144 |
| CN(Cc1ccc(C#N)cc1)C(=O)CS | 46 |
| C=COc1ccc(SC#N)c(CNC)c1 | 211 |
| N#Cc1ccc(CC(=S)OCCN)cc1 | 99 |
| CN(C)c1cc(C(N)=O)c2ccsc2c1 | 0 |
| N#CCCOC(=S)Cc1ccc(N)cc1 | 82 |
| CSCC(=N)OCc1ccc(C#N)cc1 | 89 |
| COc1ccc(-c2cc(SC)n[nH]2)cc1 | 121 |

**C17H25BN2O3 (±4 kJ/mol)**

| isomer | enthalpy above the lowest of these (kJ/mol) |
| --- | --- |
| CCO[C@@]1(B(O)O)CCCC[C@@H]1[C@@H](C)c1nc2ccccc2[nH]1 | 25 |
| C[C@@H]1CCC[C@H]2NCC[C@@H](C(=O)Nc3ccccc3B(O)O)[C@H]12 | 0 |

**C10H15F2N3O (±3 kJ/mol)**

| isomer | enthalpy above the lowest of these (kJ/mol) |
| --- | --- |
| CC(C)(C)[C@@H](O[C@@H]1Cc2n[nH]nc21)C(F)F | 180 |
| CC[C@@]1(C(F)F)CCc2c(noc2CN)N1 | 0 |
| COCN(C)c1cccc(C(F)(F)NN)c1 | 25 |